Conformers (computed, gas phase, atoms numbered as in the SMILES, hydrogens last, machine-learned potential, ±0.004 eV)

NC(=O)[C@@H](O)[C@@H](O)C[C@H]1CO1

conformer: shape | energy above the lowest (eV)
1: H12-N1-C2-O3 -6°; N1-C2-C4-O5 -175°; C2-C4-O5-H15 -6°; C2-C4-C6-O7 69°; C4-C6-O7-H17 87°; hydrogen bond N1-H···O7 2.03 Å; hydrogen bond O5-H···O3 1.92 Å; hydrogen bond O7-H···O11 1.96 Å | 0.000
2: H12-N1-C2-O3 2°; N1-C2-C4-O5 10°; C2-C4-O5-H15 -180°; C2-C4-C6-O7 61°; C4-C6-O7-H17 -44°; hydrogen bond O5-H···O11 1.83 Å; hydrogen bond O7-H···O3 1.83 Å | 0.050
3: H12-N1-C2-O3 -178°; N1-C2-C4-O5 2°; C2-C4-O5-H15 166°; C2-C4-C6-O7 -177°; C4-C6-O7-H17 164°; hydrogen bond O5-H···O7 2.14 Å; hydrogen bond O7-H···O11 1.89 Å | 0.081
4: H12-N1-C2-O3 -172°; N1-C2-C4-O5 -1°; C2-C4-O5-H15 170°; C2-C4-C6-O7 -175°; C4-C6-O7-H17 112°; hydrogen bond O5-H···O7 2.22 Å; hydrogen bond O7-H···O11 1.96 Å | 0.160

NC(=O)[C@@H](O)[C@H](O)C[C@@H]1CO1

1: H12-N1-C2-O3 -168°; N1-C2-C4-O5 -179°; C2-C4-O5-H15 -4°; C2-C4-C6-O7 70°; C4-C6-O7-H17 -171°; hydrogen bond N1-H···O7 2.06 Å; hydrogen bond O5-H···O3 1.94 Å; hydrogen bond O7-H···O11 1.92 Å | 0.000
2: H12-N1-C2-O3 -174°; N1-C2-C4-O5 -14°; C2-C4-O5-H15 161°; C2-C4-C6-O7 -173°; C4-C6-O7-H17 -86°; hydrogen bond O5-H···O7 2.10 Å; hydrogen bond O7-H···O11 1.97 Å | 0.046
3: H12-N1-C2-O3 -4°; N1-C2-C4-O5 12°; C2-C4-O5-H15 75°; C2-C4-C6-O7 66°; C4-C6-O7-H17 -52°; hydrogen bond O5-H···O11 1.81 Å; hydrogen bond O7-H···O3 1.93 Å | 0.067
4: H12-N1-C2-O3 3°; N1-C2-C4-O5 158°; C2-C4-O5-H15 19°; C2-C4-C6-O7 -174°; C4-C6-O7-H17 48°; hydrogen bond N1-H···O11 2.00 Å; hydrogen bond O5-H···O3 2.00 Å; hydrogen bond O7-H···O5 2.19 Å | 0.069
5: H12-N1-C2-O3 -6°; N1-C2-C4-O5 -179°; C2-C4-O5-H15 -4°; C2-C4-C6-O7 68°; C4-C6-O7-H17 154°; hydrogen bond N1-H···O7 2.06 Å; hydrogen bond O5-H···O3 1.94 Å | 0.146

NC(=O)[C@@H](O)[C@H](O)C[C@H]1CO1

1: H12-N1-C2-O3 -169°; N1-C2-C4-O5 -179°; C2-C4-O5-H15 -5°; C2-C4-C6-O7 70°; C4-C6-O7-H17 -163°; hydrogen bond N1-H···O7 2.07 Å; hydrogen bond O5-H···O3 1.94 Å; hydrogen bond O7-H···O11 1.98 Å | 0.000
2: H12-N1-C2-O3 -176°; N1-C2-C4-O5 -10°; C2-C4-O5-H15 158°; C2-C4-C6-O7 -166°; C4-C6-O7-H17 -163°; hydrogen bond O5-H···O7 2.00 Å; hydrogen bond O7-H···O11 1.97 Å | 0.071
3: H12-N1-C2-O3 7°; N1-C2-C4-O5 30°; C2-C4-O5-H15 62°; C2-C4-C6-O7 51°; C4-C6-O7-H17 -43°; hydrogen bond O5-H···O11 1.98 Å; hydrogen bond O7-H···O3 1.83 Å | 0.084
4: H12-N1-C2-O3 -177°; N1-C2-C4-O5 5°; C2-C4-O5-H15 90°; C2-C4-C6-O7 -77°; C4-C6-O7-H17 -159°; hydrogen bond O5-H···O7 2.03 Å; hydrogen bond O7-H···O11 1.97 Å | 0.107

CC(=O)OC(=O)C(=O)Br

1: C1-C2-O4-C5 -167°; C2-O4-C5-O6 -142°; O4-C5-C7-O8 35° | 0.000
2: C1-C2-O4-C5 180°; C2-O4-C5-O6 1°; O4-C5-C7-O8 0° | 0.098
3: C1-C2-O4-C5 50°; C2-O4-C5-O6 9°; O4-C5-C7-O8 18° | 0.100

12
CC(=O)OC(=O)C(=O)Br conformer 1, 0.000 eV
C 1.9151 0.7229 -0.5889
C 0.7648 0.2311 0.2190
O 0.3672 0.6509 1.2648
O 0.1731 -0.8626 -0.3907
C -1.0483 -1.2454 0.0949
O -1.3557 -2.3859 0.2016
C -2.0371 -0.0870 0.2917
O -2.0788 0.8501 -0.4320
Br -3.2589 -0.3878 1.7255
H 2.4418 1.4897 -0.0336
H 1.5385 1.1292 -1.5259
H 2.5783 -0.1052 -0.8263

12
CC(=O)OC(=O)C(=O)Br conformer 2, 0.098 eV
C 1.9701 0.3129 1.0137
C 1.0407 -0.6102 0.2958
O 1.2121 -1.7484 0.0154
O -0.1307 0.1136 -0.0159
C -1.1658 -0.4575 -0.6764
O -1.2766 -1.5722 -1.0670
C -2.2549 0.6279 -0.8592
O -2.1597 1.7423 -0.4769
Br -3.7942 -0.0419 -1.7862
H 1.4877 0.6864 1.9142
H 2.1921 1.1686 0.3798
H 2.8791 -0.2216 1.2626

12
CC(=O)OC(=O)C(=O)Br conformer 3, 0.100 eV
C 0.5557 1.7160 0.6219
C -0.7828 1.0536 0.6676
O -1.7401 1.4047 1.2684
O -0.9341 -0.0781 -0.1887
C -0.0124 -1.0449 -0.1660
O 0.8927 -1.1625 0.6039
C -0.2887 -2.0301 -1.3192
O -0.9731 -1.7813 -2.2500
Br 0.6418 -3.6908 -1.1006
H 0.9847 1.6585 -0.3748
H 0.4312 2.7489 0.9279
H 1.2251 1.2059 1.3096